# Calculated deprotonation enthalpies of FCNCF (isolated molecules, 298.15 K, from a machine-learned potential, ±1.7 kJ/mol)

ion formed	atom	deprotonation enthalpy (kJ/mol)
FC[N-]CF	N	1530